# Calculated torsional energies (isolated molecules, the rest relaxed at each angle, atoms numbered as in the SMILES, hydrogens last, ±0.1 kcal/mol)

## C=C[C@@H]1C[C@@H]1N

C1-C2-C3-C4 angle (degrees): torsional energy (kcal/mol)
- -120: 0.8
- -60: 2.1
- 0: 0.1
- 60: 3.6
- 120: 2.3
- 180: 1.0

## C[S@@](=O)c1cccc(C=O)c1

C1-S2-C4-C5 angle (degrees): torsional energy (kcal/mol)
- -120: 0.5
- -60: 2.0
- 0: 4.1
- 60: 0.4
- 120: 1.6
- 180: 4.2

## S[C@@H]1CCO1

H6-S1-C2-C3 angle (degrees): torsional energy (kcal/mol)
- -120: 1.8
- -60: 2.4
- 0: 2.4
- 60: 0.3
- 120: 2.7
- 180: 0.3

## O=C1C[C@@H]([N+](=O)[O-])N1

C3-C4-N5-O6 angle (degrees): torsional energy (kcal/mol)
- -120: 0.3
- -60: 0.2
- 0: 1.4
- 60: 0.3
- 120: 0.2
- 180: 1.4

## Fc1ccc(/C=C/S)cc1

C4-C5-C6-C7 angle (degrees): torsional energy (kcal/mol)
- -120: 1.9
- -60: 1.9
- 0: 0.2
- 60: 1.9
- 120: 1.9
- 180: 0.2

## O=C1C[C@@H]1c1cccs1

C3-C4-C5-C6 angle (degrees): torsional energy (kcal/mol)
- -120: 0.3
- -60: 0.7
- 0: 1.1
- 60: 1.1
- 120: 1.2
- 180: 1.2